# Reaction energies (calculated, isolated molecules, 298.15 K, from a machine-learned potential, ±0.5 kcal/mol)

reaction,type,ΔH (kcal/mol)
OCC1COC(O)C1 → O=CC1COC(O)C1 + [H][H],loss of hydrogen from the alcohol,18.6
OCC1COC(O)C1 → O=C1CC(CO)CO1 + [H][H],loss of hydrogen from the alcohol,4.8
OCC1COC(O)C1 → C=C1COC(O)C1 + O,loss of water,9.5
OCC1COC(O)C1 + ClCl → OCC1(Cl)COC(O)C1 + Cl,chlorination of a saturated carbon,-30.6